**Heats of reaction, calculated (isolated molecules, 298.15 K, ±0.6 kcal/mol)**

reaction: reaction enthalpy (kcal/mol); Gibbs energy of reaction (kcal/mol)
C=CCC(=NO)[N+](=O)[O-] + hydrogen ([H][H]) ⇌ CCCC(=NO)[N+](=O)[O-]: -31.5; -22.9
C=CCC(=NO)[N+](=O)[O-] + hydrogen ([H][H]) ⇌ C=CCC(NO)[N+](=O)[O-]: -23.8; -15.1
C=CCC(=NO)[N+](=O)[O-] + 1,3-butadiene (C=CC=C) ⇌ O=[N+]([O-])C(CC1CC=CCC1)=NO: -41.2; -26.1
C=CCC(=NO)[N+](=O)[O-] + chlorine (ClCl) ⇌ C=CC(Cl)C(=NO)[N+](=O)[O-] + hydrogen chloride (Cl): -24.0; -23.4
Oc1cnc(S)cn1 + chlorine (ClCl) ⇌ Oc1ncc(S)nc1Cl + hydrogen chloride (Cl): -28.4; -27.9
Oc1cnc(S)cn1 + chlorine (ClCl) ⇌ Oc1cnc(S)c(Cl)n1 + hydrogen chloride (Cl): -29.8; -29.0
Oc1cnc(S)cn1 + nitric acid (O[N+](=O)[O-]) ⇌ O=[N+]([O-])c1nc(O)cnc1S + water (O): -25.3; -23.3
Oc1cnc(S)cn1 + nitric acid (O[N+](=O)[O-]) ⇌ O=[N+]([O-])c1nc(S)cnc1O + water (O): -26.3; -24.5
[SiH3]c1cc(S)on1 + chlorine (ClCl) ⇌ [SiH3]c1noc(S)c1Cl + hydrogen chloride (Cl): -26.2; -25.0
[SiH3]c1cc(S)on1 + nitric acid (O[N+](=O)[O-]) ⇌ O=[N+]([O-])c1c([SiH3])noc1S + water (O): -29.5; -26.2